# Enthalpies of isomers (calculated, gas phase, 298.15 K)

## C5H8N2O2S (±0.8 kJ/mol)

isomer	relative enthalpy (kJ/mol)
CSCC(=O)/N=C\C(N)=O	10
CSCC(=O)/N=C/C(N)=O	0

## C15H28OS (±3 kJ/mol)

isomer	relative enthalpy (kJ/mol)
S[C@H]1CCC[C@@H](OCC2CCCCCCC2)C1	84
CC(C)[C@H]1CO[C@@H](CSC2CCCCCC2)C1	76
CCO[C@]1(S)CC[C@@H]2CCCC[C@H]2[C@H](C)CC1	68
CS[C@]12CCCCCC[C@@H]1CC[C@@H](CCO)C2	63
CC(C)[C@H]1C[C@H]2CC[C@H](S)C[C@@H]2C[C@]1(C)CO	0